## Calculated bond strengths (isolated molecules, 298.15 K, from a machine-learned potential, ±2 kJ/mol)

### CC(=O)OC1CCCC1C=[N+]=[N-]

{"bond": "C-O", "radicals_formed": "acetyl radical (C[C]=O) + [N-]=[N+]=CC1CCCC1[O]", "bond_dissociation_enthalpy_kj_per_mol": 415}
{"bond": "C-H", "radicals_formed": "CC(=O)O[C]1CCCC1C=[N+]=[N-] + hydrogen atom ([H])", "bond_dissociation_enthalpy_kj_per_mol": 413}
{"bond": "C-H", "radicals_formed": "[CH2]C(=O)OC1CCCC1C=[N+]=[N-] + hydrogen atom ([H])", "bond_dissociation_enthalpy_kj_per_mol": 412}
{"bond": "C-H", "radicals_formed": "CC(=O)OC1[CH]CCC1C=[N+]=[N-] + hydrogen atom ([H])", "bond_dissociation_enthalpy_kj_per_mol": 409}
{"bond": "C-H", "radicals_formed": "CC(=O)OC1CC[CH]C1C=[N+]=[N-] + hydrogen atom ([H])", "bond_dissociation_enthalpy_kj_per_mol": 406}
{"bond": "C-H", "radicals_formed": "CC(=O)OC1C[CH]CC1C=[N+]=[N-] + hydrogen atom ([H])", "bond_dissociation_enthalpy_kj_per_mol": 406}
{"bond": "C-H", "radicals_formed": "CC(=O)OC1CCCC1[C]=[N+]=[N-] + hydrogen atom ([H])", "bond_dissociation_enthalpy_kj_per_mol": 403}
{"bond": "C-C", "radicals_formed": "methyl radical ([CH3]) + [N-]=[N+]=CC1CCCC1O[C]=O", "bond_dissociation_enthalpy_kj_per_mol": 393}
{"bond": "C-O", "radicals_formed": "CC([O])=O + [N-]=[N+]=CC1[CH]CCC1", "bond_dissociation_enthalpy_kj_per_mol": 371}
{"bond": "C-C", "radicals_formed": "CC(=O)OC1[CH]CCC1 + [CH]=[N+]=[N-]", "bond_dissociation_enthalpy_kj_per_mol": 354}
{"bond": "C-H", "radicals_formed": "CC(=O)OC1CCC[C]1C=[N+]=[N-] + hydrogen atom ([H])", "bond_dissociation_enthalpy_kj_per_mol": 309}

### CC(=O)NCNC(=O)C(N)C(C)(C)C

{"bond": "N-H", "radicals_formed": "CC(=O)NC[N]C(=O)C(N)C(C)(C)C + hydrogen atom ([H])", "bond_dissociation_enthalpy_kj_per_mol": 470}
{"bond": "N-H", "radicals_formed": "CC(=O)[N]CNC(=O)C(N)C(C)(C)C + hydrogen atom ([H])", "bond_dissociation_enthalpy_kj_per_mol": 458}
{"bond": "C-H", "radicals_formed": "[CH2]C(C)(C)C(N)C(=O)NCNC(C)=O + hydrogen atom ([H])", "bond_dissociation_enthalpy_kj_per_mol": 430}
{"bond": "N-H", "radicals_formed": "CC(=O)NCNC(=O)C([NH])C(C)(C)C + hydrogen atom ([H])", "bond_dissociation_enthalpy_kj_per_mol": 420}
{"bond": "C-N", "radicals_formed": "CC(=O)NC[NH] + CC(C)(C)C(N)[C]=O", "bond_dissociation_enthalpy_kj_per_mol": 417}
{"bond": "C-H", "radicals_formed": "[CH2]C(=O)NCNC(=O)C(N)C(C)(C)C + hydrogen atom ([H])", "bond_dissociation_enthalpy_kj_per_mol": 417}
{"bond": "C-N", "radicals_formed": "acetyl radical (C[C]=O) + CC(C)(C)C(N)C(=O)NC[NH]", "bond_dissociation_enthalpy_kj_per_mol": 416}
{"bond": "C-N", "radicals_formed": "[CH2]NC(C)=O + CC(C)(C)C(N)C([NH])=O", "bond_dissociation_enthalpy_kj_per_mol": 398}
{"bond": "C-H", "radicals_formed": "CC(=O)N[CH]NC(=O)C(N)C(C)(C)C + hydrogen atom ([H])", "bond_dissociation_enthalpy_kj_per_mol": 393}
{"bond": "C-N", "radicals_formed": "CC([NH])=O + [CH2]NC(=O)C(N)C(C)(C)C", "bond_dissociation_enthalpy_kj_per_mol": 389}
{"bond": "C-C", "radicals_formed": "methyl radical ([CH3]) + CC(C)(C)C(N)C(=O)NCN[C]=O", "bond_dissociation_enthalpy_kj_per_mol": 373}
{"bond": "C-C", "radicals_formed": "C[C](C)C(N)C(=O)NCNC(C)=O + methyl radical ([CH3])", "bond_dissociation_enthalpy_kj_per_mol": 363}
{"bond": "C-H", "radicals_formed": "CC(=O)NCNC(=O)[C](N)C(C)(C)C + hydrogen atom ([H])", "bond_dissociation_enthalpy_kj_per_mol": 355}
{"bond": "C-C", "radicals_formed": "CC(=O)NCN[C]=O + CC(C)(C)[CH]N", "bond_dissociation_enthalpy_kj_per_mol": 347}
{"bond": "C-N", "radicals_formed": "CC(=O)NCNC(=O)[CH]C(C)(C)C + amino radical ([NH2])", "bond_dissociation_enthalpy_kj_per_mol": 343}
{"bond": "C-C", "radicals_formed": "CC(=O)NCNC(=O)[CH]N + tert-butyl radical (C[C](C)C)", "bond_dissociation_enthalpy_kj_per_mol": 303}

### CC(C)(C)C=CC(=O)CC1CCC1

{"bond": "C-H", "radicals_formed": "CC(C)(C)C=[C]C(=O)CC1CCC1 + hydrogen atom ([H])", "bond_dissociation_enthalpy_kj_per_mol": 463}
{"bond": "C-H", "radicals_formed": "CC(C)(C)[C]=CC(=O)CC1CCC1 + hydrogen atom ([H])", "bond_dissociation_enthalpy_kj_per_mol": 449}
{"bond": "C-H", "radicals_formed": "[CH2]C(C)(C)C=CC(=O)CC1CCC1 + hydrogen atom ([H])", "bond_dissociation_enthalpy_kj_per_mol": 428}
{"bond": "C-H", "radicals_formed": "CC(C)(C)C=CC(=O)CC1[CH]CC1 + hydrogen atom ([H])", "bond_dissociation_enthalpy_kj_per_mol": 421}
{"bond": "C-H", "radicals_formed": "CC(C)(C)C=CC(=O)CC1C[CH]C1 + hydrogen atom ([H])", "bond_dissociation_enthalpy_kj_per_mol": 418}
{"bond": "C-C", "radicals_formed": "tert-butyl radical (C[C](C)C) + [CH]=CC(=O)CC1CCC1", "bond_dissociation_enthalpy_kj_per_mol": 412}
{"bond": "C-H", "radicals_formed": "CC(C)(C)C=CC(=O)C[C]1CCC1 + hydrogen atom ([H])", "bond_dissociation_enthalpy_kj_per_mol": 411}
{"bond": "C-C", "radicals_formed": "[CH]=CC(C)(C)C + O=[C]CC1CCC1", "bond_dissociation_enthalpy_kj_per_mol": 403}
{"bond": "C-H", "radicals_formed": "CC(C)(C)C=CC(=O)[CH]C1CCC1 + hydrogen atom ([H])", "bond_dissociation_enthalpy_kj_per_mol": 379}
{"bond": "C-C", "radicals_formed": "[CH2]C(=O)C=CC(C)(C)C + [CH]1CCC1", "bond_dissociation_enthalpy_kj_per_mol": 355}
{"bond": "C-C", "radicals_formed": "CC(C)(C)C=C[C]=O + [CH2]C1CCC1", "bond_dissociation_enthalpy_kj_per_mol": 345}
{"bond": "C-C", "radicals_formed": "methyl radical ([CH3]) + C[C](C)C=CC(=O)CC1CCC1", "bond_dissociation_enthalpy_kj_per_mol": 291}

### NC1CN(c2ccccc2)CCO1

{"bond": "C-H", "radicals_formed": "NC1CN(c2cc[c]cc2)CCO1 + hydrogen atom ([H])", "bond_dissociation_enthalpy_kj_per_mol": 475}
{"bond": "C-H", "radicals_formed": "NC1CN(c2c[c]ccc2)CCO1 + hydrogen atom ([H])", "bond_dissociation_enthalpy_kj_per_mol": 469}
{"bond": "C-H", "radicals_formed": "NC1CN(c2[c]cccc2)CCO1 + hydrogen atom ([H])", "bond_dissociation_enthalpy_kj_per_mol": 466}
{"bond": "N-H", "radicals_formed": "[NH]C1CN(c2ccccc2)CCO1 + hydrogen atom ([H])", "bond_dissociation_enthalpy_kj_per_mol": 431}
{"bond": "C-H", "radicals_formed": "NC1CN(c2ccccc2)C[CH]O1 + hydrogen atom ([H])", "bond_dissociation_enthalpy_kj_per_mol": 406}
{"bond": "C-H", "radicals_formed": "N[C]1CN(c2ccccc2)CCO1 + hydrogen atom ([H])", "bond_dissociation_enthalpy_kj_per_mol": 400}
{"bond": "C-N", "radicals_formed": "NC1C[N]CCO1 + phenyl radical ([c]1ccccc1)", "bond_dissociation_enthalpy_kj_per_mol": 400}
{"bond": "C-H", "radicals_formed": "NC1CN(c2ccccc2)[CH]CO1 + hydrogen atom ([H])", "bond_dissociation_enthalpy_kj_per_mol": 388}
{"bond": "C-N", "radicals_formed": "amino radical ([NH2]) + [CH]1CN(c2ccccc2)CCO1", "bond_dissociation_enthalpy_kj_per_mol": 382}
{"bond": "C-H", "radicals_formed": "NC1[CH]N(c2ccccc2)CCO1 + hydrogen atom ([H])", "bond_dissociation_enthalpy_kj_per_mol": 381}